**Geometry, computed (gas phase, Å, at the energy minimum)**

29
C8H12N8O
H -3.449 -0.513 -0.136
H 3.019 2.118 -1.655
H -0.205 -0.710 4.540
H 2.636 0.413 -1.963
N -1.122 -0.833 -2.318
H 0.007 2.192 0.798
H 1.468 -1.947 0.740
N -0.948 -1.018 -0.147
H -4.666 -0.699 -2.315
N -3.788 -0.225 -2.162
C -0.025 1.513 1.635
C 2.927 1.136 -1.200
H 2.871 0.010 1.169
C 1.543 -1.178 -0.028
H 3.891 0.849 -0.770
C 1.898 0.142 0.678
N 0.220 -0.963 -2.090
C -1.782 -0.869 -1.154
N 0.839 -0.352 2.790
N -1.032 0.896 3.591
N -3.154 -0.824 -1.050
H -1.501 -0.709 -3.238
N -0.966 1.722 2.542
C -0.133 -0.075 3.668
C 0.882 0.452 1.743
H 2.342 -1.454 -0.713
C 0.265 -1.074 -0.778
O 1.940 1.248 -0.192
H -3.974 0.755 -1.987

Structure: CO[C@H](Cc1n[nH]c(NN)n1)c1cnncn1

32
C12H15N3OSi
H 0.646 5.981 -0.025
N 0.995 2.982 1.053
C 0.209 0.129 0.509
H 0.446 -1.107 -3.064
C -1.042 -3.536 -1.488
H 2.258 -2.521 2.429
O 1.579 2.229 3.095
H -3.180 -1.663 0.132
H -1.232 -0.986 -3.601
H -2.888 -0.084 -0.597
H 0.733 -3.211 0.628
H -0.524 0.288 -2.605
H -1.712 -3.825 -2.299
H 2.470 -0.118 3.022
H -0.355 0.882 -0.023
H 0.978 4.630 2.401
C 1.685 -1.776 1.895
C -0.555 -0.791 -2.768
H -1.353 -4.079 -0.594
H -3.538 -1.397 -1.576
C 1.812 -0.438 2.227
C 1.245 1.923 1.977
N 0.912 2.825 -0.297
C 0.817 -2.159 0.874
Si -1.107 -1.688 -1.229
N 0.766 3.998 -0.813
H -0.038 -3.867 -1.754
C -2.839 -1.160 -0.773
C 0.059 -1.221 0.169
C 0.759 4.935 0.189
C 0.914 4.300 1.383
C 1.082 0.524 1.522

Structure: C[Si](C)(C)c1cccc(C(=O)n2ccnn2)c1